Isomers of C9H15BF4O4, computed (isolated molecules, 298.15 K, ±0.3 kcal/mol)

{"isomer": "C[C@@H]1[C@@H](B(O)O)C[C@@](F)(OC(F)(F)F)[C@H]1CCO", "enthalpy_above_the_lowest_of_these_kcal_per_mol": 0.0}
{"isomer": "C[C@@H]1[C@H](B(O)O)C[C@](F)(OC(F)(F)F)[C@H]1CCO", "enthalpy_above_the_lowest_of_these_kcal_per_mol": 1.0}
{"isomer": "C[C@@H]1[C@@H](B(O)O)C[C@](F)(OC(F)(F)F)[C@H]1CCO", "enthalpy_above_the_lowest_of_these_kcal_per_mol": 0.8}
{"isomer": "C[C@@H]1[C@@H](B(O)O)C[C@](F)(OC(F)(F)F)[C@@H]1CCO", "enthalpy_above_the_lowest_of_these_kcal_per_mol": 4.6}